## Heats of reaction, calculated (gas phase, 298.15 K, from a machine-learned potential, ±0.02 eV)

reaction: type, ΔH (eV)
- OCc1ccno1 + ClCl (chlorine) = OC(Cl)c1ccno1 + Cl (hydrogen chloride): chlorination of a saturated carbon, -1.320
- OCc1ccno1 + ClCl (chlorine) = OCc1cc(Cl)no1 + Cl (hydrogen chloride): chlorination of the aromatic ring, -1.117
- OCc1ccno1 + O[N+](=O)[O-] (nitric acid) = O=[N+]([O-])c1cnoc1CO + O (water): nitration of the aromatic ring with nitric acid, -1.135
- OCc1ccno1 + ClCl (chlorine) = OCc1oncc1Cl + Cl (hydrogen chloride): chlorination of the aromatic ring, -1.063
- OCc1ccno1 + O[N+](=O)[O-] (nitric acid) = O=[N+]([O-])c1cc(CO)on1 + O (water): nitration of the aromatic ring with nitric acid, -0.922
- OCc1ccno1 = O=Cc1ccno1 + [H][H] (hydrogen): loss of hydrogen from the alcohol, 0.784
- OCc1ccno1 + C (methane) = CO (methanol) + Cc1ccno1: exchange of groups with methane, 0.112